## Heats of reaction (computed, isolated molecules, 298.15 K, machine-learned potential, ±3 kJ/mol)

reaction: ΔH (kJ/mol) | Gibbs energy of reaction (kJ/mol) | log10 K
NCCNS(=O)(=O)c1ccccc1 + ClCl (chlorine) ⇌ NCCNS(=O)(=O)c1ccc(Cl)cc1 + Cl (hydrogen chloride): -121 | -119 | 20.9
FC(F)(F)OC1CCC(c2ccc(Cl)cc2)C1 + ClCl (chlorine) ⇌ FC(F)(F)OC1CCC(c2ccc(Cl)cc2Cl)C1 + Cl (hydrogen chloride): -119 | -116 | 20.3
COC(=O)C(C)(C)CS(C)(=O)=O + ClCl (chlorine) ⇌ CC(C)(CS(C)(=O)=O)C(=O)OCCl + Cl (hydrogen chloride): -117 | -114 | 20.0
N#CCC(O)S + ClCl (chlorine) ⇌ N#CCC(O)(S)Cl + Cl (hydrogen chloride): -125 | -122 | 21.4
CCCCc1cccc(C(C)(C)C)c1 + C (methane) ⇌ CCCC (butane) + Cc1cccc(C(C)(C)C)c1: 13 | 1 | -0.3
CPc1cccs1 + O[N+](=O)[O-] (nitric acid) ⇌ CPc1sccc1[N+](=O)[O-] + O (water): -124 | -116 | 20.3